Calculated geometry (gas phase, Å, at the energy minimum):

Cc1nnc(C(C)(C)C)[nH]1, C7H13N3:

23
Cc1nnc(C(C)(C)C)[nH]1 C7H13N3
C 2.49 -1.91 -2.02
C 1.21 -1.47 -1.41
N 0.04 -2.03 -1.61
N -0.89 -1.32 -0.86
C -0.25 -0.37 -0.24
C -0.85 0.65 0.69
C -2.35 0.41 0.80
C -0.59 2.06 0.14
C -0.21 0.52 2.07
N 1.08 -0.42 -0.55
H 2.29 -2.77 -2.65
H 3.21 -2.19 -1.26
H 2.93 -1.12 -2.63
H -2.79 1.14 1.47
H -2.56 -0.59 1.17
H -2.83 0.50 -0.18
H 0.48 2.28 0.07
H -1.02 2.16 -0.86
H -1.04 2.80 0.79
H 0.87 0.69 2.04
H -0.39 -0.47 2.49
H -0.64 1.26 2.75
H 1.81 0.18 -0.22

Rotational constants (GHz): 2.804, 0.868, 0.778

Cc1nnc([C@H](C)C(=O)Nc2ncns2)s1, C8H9N5OS2:

25
Cc1nnc([C@H](C)C(=O)Nc2ncns2)s1 C8H9N5OS2
C 2.34 -0.24 -3.87
C 1.87 -0.39 -2.46
N 2.27 0.38 -1.49
N 1.71 0.04 -0.29
C 0.89 -0.97 -0.37
C 0.13 -1.48 0.82
C -0.47 -2.86 0.61
C -0.95 -0.49 1.25
O -2.09 -0.83 1.51
N -0.54 0.81 1.37
C -1.39 1.81 1.78
N -1.00 3.05 1.88
C -2.07 3.78 2.31
N -3.22 3.20 2.53
S -3.04 1.59 2.21
S 0.75 -1.61 -1.97
H 2.77 -1.17 -4.24
H 1.52 0.04 -4.52
H 3.10 0.54 -3.89
H 0.85 -1.51 1.64
H 0.31 -3.58 0.36
H -0.98 -3.19 1.51
H -1.21 -2.85 -0.19
H 0.40 1.07 1.08
H -1.96 4.85 2.46

Rotational constants (GHz): 0.880, 0.234, 0.199

Cc1nnc([C@H](C[C@H]2CCc3conc3S2)c2ccsn2)n1CO, C15H17N5O2S2:

41
Cc1nnc([C@H](C[C@H]2CCc3conc3S2)c2ccsn2)n1CO C15H17N5O2S2
C 2.69 1.19 2.49
C 1.95 0.41 1.47
N 1.95 -0.89 1.34
N 1.13 -1.20 0.27
C 0.66 -0.07 -0.20
C -0.21 0.06 -1.41
C -1.29 -1.02 -1.48
C -2.57 -0.84 -0.62
C -2.76 -1.91 0.47
C -1.68 -1.92 1.55
C -1.46 -0.55 2.11
C -0.78 -0.12 3.20
O -0.80 1.23 3.28
N -1.52 1.73 2.20
C -1.90 0.68 1.52
S -2.85 0.83 0.07
C 0.69 0.06 -2.62
C 0.99 -1.05 -3.45
C 1.88 -0.69 -4.43
S 2.27 0.95 -4.25
N 1.30 1.19 -2.94
N 1.15 0.98 0.52
C 0.96 2.40 0.26
O 1.91 2.91 -0.63
H 2.01 1.73 3.14
H 3.27 0.49 3.09
H 3.37 1.90 2.03
H -0.70 1.03 -1.39
H -1.61 -1.08 -2.52
H -0.84 -1.98 -1.23
H -3.42 -0.92 -1.29
H -3.74 -1.76 0.91
H -2.77 -2.88 -0.03
H -1.98 -2.60 2.34
H -0.74 -2.28 1.15
H -0.23 -0.63 3.97
H 0.60 -2.05 -3.31
H 2.30 -1.31 -5.20
H 1.07 2.93 1.20
H -0.06 2.54 -0.09
H 1.75 2.51 -1.49

Rotational constants (GHz): 0.341, 0.188, 0.155

Cc1nnc(C(F)(F)F)c2cccnc12, C9H6F3N3:

21
Cc1nnc(C(F)(F)F)c2cccnc12 C9H6F3N3
C 1.57 1.31 -2.43
C 1.23 0.41 -1.29
N 2.10 -0.52 -0.98
N 1.85 -1.38 0.05
C 0.75 -1.27 0.74
C 0.58 -2.27 1.87
F -0.54 -2.99 1.69
F 1.59 -3.10 1.98
F 0.45 -1.63 3.04
C -0.26 -0.30 0.49
C -1.47 -0.15 1.20
C -2.33 0.84 0.81
C -1.98 1.67 -0.28
N -0.86 1.55 -0.96
C -0.00 0.57 -0.57
H 2.53 1.02 -2.83
H 1.60 2.35 -2.09
H 0.80 1.25 -3.20
H -1.71 -0.80 2.03
H -3.26 1.00 1.32
H -2.65 2.45 -0.60

Rotational constants (GHz): 0.984, 0.527, 0.366

Cc1nnc(C(N)=O)nc1C(N)=O, C6H7N5O2:

20
Cc1nnc(C(N)=O)nc1C(N)=O C6H7N5O2
C -1.34 1.80 1.86
C -0.91 0.79 0.85
N -1.89 0.09 0.28
N -1.59 -0.83 -0.63
C -0.32 -1.03 -0.95
C -0.02 -2.08 -2.00
N -1.12 -2.71 -2.47
O 1.12 -2.32 -2.34
N 0.72 -0.37 -0.43
C 0.43 0.54 0.48
C 1.61 1.28 1.07
N 2.79 0.88 0.57
O 1.46 2.16 1.90
H -0.90 1.59 2.83
H -1.01 2.80 1.58
H -2.43 1.77 1.93
H -1.00 -3.41 -3.17
H -2.03 -2.44 -2.13
H 2.82 0.16 -0.13
H 3.62 1.33 0.90

Rotational constants (GHz): 1.446, 0.582, 0.416